# Conformers, calculated (gas phase, atoms numbered as in the SMILES, hydrogens last, ±0.4 kJ/mol)

## COC(=O)CC#CCCl

conformer: shape | relative energy (kJ/mol)
1: C1-O2-C3-O4 0°; O2-C3-C5-C6 179° | 0.00
2: C1-O2-C3-O4 -1°; O2-C3-C5-C6 173° | 0.05
3: C1-O2-C3-O4 -2°; O2-C3-C5-C6 -72° | 1.64
4: C1-O2-C3-O4 -1°; O2-C3-C5-C6 -66° | 1.67
5: C1-O2-C3-O4 -2°; O2-C3-C5-C6 -54° | 1.81

16
COC(=O)CC#CCCl conformer 1, 0.00 kJ/mol
C 0.944 2.384 -2.402
O -0.077 1.936 -1.502
C 0.249 0.842 -0.796
O 1.298 0.267 -0.889
C -0.903 0.470 0.115
C -0.645 -0.718 0.914
C -0.444 -1.699 1.582
C -0.181 -2.883 2.377
Cl -1.555 -3.269 3.461
H 1.154 1.618 -3.143
H 1.854 2.612 -1.855
H 0.544 3.275 -2.872
H -1.789 0.335 -0.506
H -1.108 1.329 0.756
H 0.687 -2.744 3.014
H -0.028 -3.754 1.747

16
COC(=O)CC#CCCl conformer 2, 0.05 kJ/mol
C -0.301 -3.118 1.541
O -0.997 -1.964 1.054
C -0.214 -1.072 0.427
O 0.970 -1.198 0.282
C -1.061 0.083 -0.069
C -0.275 1.172 -0.627
C 0.372 2.082 -1.077
C 1.172 3.162 -1.621
Cl 1.218 4.574 -0.517
H 0.466 -2.822 2.251
H 0.163 -3.653 0.717
H -1.054 -3.730 2.022
H -1.752 -0.316 -0.813
H -1.676 0.435 0.759
H 0.767 3.519 -2.562
H 2.201 2.848 -1.767

16
COC(=O)CC#CCCl conformer 3, 1.64 kJ/mol
C 1.749 2.329 0.417
O 1.422 0.936 0.488
C 0.471 0.635 1.378
O -0.056 1.434 2.105
C 0.149 -0.846 1.347
C -0.587 -1.200 0.136
C -1.204 -1.473 -0.862
C -1.959 -1.807 -2.055
Cl -1.064 -1.381 -3.549
H 2.114 2.680 1.378
H 0.871 2.904 0.136
H 2.519 2.408 -0.341
H 1.079 -1.412 1.391
H -0.446 -1.071 2.228
H -2.897 -1.263 -2.090
H -2.160 -2.872 -2.107

16
COC(=O)CC#CCCl conformer 4, 1.67 kJ/mol
C 0.216 -2.415 1.753
O -0.380 -1.250 1.170
C 0.132 -0.093 1.604
O 1.005 -0.005 2.426
C -0.543 1.089 0.938
C -0.262 1.146 -0.493
C -0.030 1.202 -1.674
C 0.243 1.280 -3.097
Cl -1.164 1.925 -4.001
H 1.277 -2.450 1.521
H -0.302 -3.258 1.313
H 0.087 -2.403 2.832
H -0.191 1.989 1.434
H -1.620 1.000 1.088
H 1.076 1.945 -3.303
H 0.455 0.299 -3.511

## COC(=O)CC#CCc1ccccc1

1: C1-O2-C3-O4 0°; O2-C3-C5-C6 180°; C7-C8-C9-C10 -83° | 0.00
2: C1-O2-C3-O4 0°; O2-C3-C5-C6 -178°; C7-C8-C9-C10 -87° | 0.10
3: C1-O2-C3-O4 0°; O2-C3-C5-C6 179°; C7-C8-C9-C10 -91° | 0.26
4: C1-O2-C3-O4 0°; O2-C3-C5-C6 -179°; C7-C8-C9-C10 -90° | 0.54
5: C1-O2-C3-O4 -2°; O2-C3-C5-C6 -68°; C7-C8-C9-C10 -87° | 0.98

## COC(=O)CC#CN

1: C1-O2-C3-O4 0°; O2-C3-C5-C6 -179° | 0.00
2: C1-O2-C3-O4 2°; O2-C3-C5-C6 70° | 1.39
3: C1-O2-C3-O4 -3°; O2-C3-C5-C6 -70° | 1.69

15
COC(=O)CC#CN conformer 1, 0.00 kJ/mol
C -1.938 -2.508 -0.132
O -1.194 -1.620 0.709
C -0.498 -0.681 0.042
O -0.490 -0.581 -1.154
C 0.248 0.194 1.029
C 1.011 1.266 0.411
C 1.628 2.143 -0.136
N 2.353 3.153 -0.686
H -2.434 -3.199 0.539
H -2.665 -1.951 -0.718
H -1.270 -3.037 -0.806
H 0.895 -0.459 1.618
H -0.486 0.593 1.732
H 1.779 3.859 -1.122
H 3.060 2.828 -1.325

15
COC(=O)CC#CN conformer 2, 1.39 kJ/mol
C -1.925 -1.261 1.457
O -0.968 -0.241 1.152
C -1.240 0.455 0.040
O -2.217 0.278 -0.640
C -0.166 1.485 -0.240
C 1.092 0.867 -0.649
C 2.116 0.338 -1.002
N 3.305 -0.182 -1.406
H -2.912 -0.826 1.588
H -1.581 -1.716 2.379
H -1.962 -1.993 0.656
H -0.009 2.077 0.662
H -0.541 2.139 -1.023
H 3.245 -0.690 -2.274
H 3.764 -0.731 -0.698

15
COC(=O)CC#CN conformer 3, 1.69 kJ/mol
C 0.216 -2.702 0.559
O 0.580 -1.448 -0.026
C -0.327 -0.951 -0.877
O -1.347 -1.514 -1.177
C 0.103 0.402 -1.405
C 0.044 1.432 -0.370
C -0.026 2.261 0.501
N -0.116 3.145 1.529
H 1.029 -2.957 1.229
H 0.099 -3.459 -0.211
H -0.717 -2.603 1.107
H 1.122 0.320 -1.784
H -0.556 0.652 -2.233
H -0.859 3.817 1.417
H 0.755 3.604 1.741

## COC(=O)CC#COC(C)=O

1: C1-O2-C3-O4 0°; O2-C3-C5-C6 -178°; C7-O8-C9-C10 -179° | 0.00
2: C1-O2-C3-O4 0°; O2-C3-C5-C6 -35°; C7-O8-C9-C10 -180° | 1.48
3: C1-O2-C3-O4 -1°; O2-C3-C5-C6 -44°; C7-O8-C9-C10 180° | 1.59
4: C1-O2-C3-O4 -1°; O2-C3-C5-C6 -58°; C7-O8-C9-C10 180° | 1.69
5: C1-O2-C3-O4 -1°; O2-C3-C5-C6 -44°; C7-O8-C9-C10 180° | 2.15

19
COC(=O)CC#COC(C)=O conformer 1, 0.00 kJ/mol
C 1.392 2.519 -3.529
O 1.481 2.360 -2.109
C 0.647 1.438 -1.600
O -0.117 0.788 -2.258
C 0.831 1.368 -0.098
C -0.008 0.368 0.544
C -0.671 -0.470 1.087
O -1.462 -1.364 1.647
C -0.840 -2.298 2.473
C -1.867 -3.242 3.004
O 0.331 -2.290 2.681
H 0.390 2.833 -3.811
H 2.119 3.281 -3.782
H 1.625 1.583 -4.029
H 1.884 1.165 0.097
H 0.635 2.363 0.304
H -1.391 -3.946 3.677
H -2.643 -2.684 3.524
H -2.336 -3.770 2.177

19
COC(=O)CC#COC(C)=O conformer 2, 1.48 kJ/mol
C -2.254 -2.935 0.095
O -1.686 -1.639 0.318
C -1.803 -1.196 1.572
O -2.334 -1.813 2.459
C -1.242 0.200 1.749
C -0.064 0.503 0.945
C 0.902 0.776 0.288
O 1.994 1.013 -0.411
C 1.919 2.062 -1.327
C 3.229 2.191 -2.030
O 0.936 2.716 -1.472
H -2.064 -3.159 -0.948
H -1.781 -3.669 0.741
H -3.322 -2.918 0.298
H -1.040 0.325 2.810
H -2.045 0.893 1.490
H 3.491 1.244 -2.495
H 4.005 2.432 -1.306
H 3.158 2.973 -2.776

19
COC(=O)CC#COC(C)=O conformer 3, 1.59 kJ/mol
C -1.933 -2.765 1.536
O -1.298 -1.481 1.538
C -0.095 -1.464 2.120
O 0.425 -2.425 2.622
C 0.514 -0.076 2.120
C 0.384 0.639 0.855
C 0.306 1.216 -0.194
O 0.149 1.878 -1.322
C 1.152 1.709 -2.277
C 0.818 2.519 -3.486
O 2.099 1.015 -2.092
H -2.880 -2.620 1.029
H -2.089 -3.110 2.555
H -1.318 -3.487 1.006
H 0.023 0.488 2.915
H 1.560 -0.189 2.395
H 0.727 3.566 -3.208
H 1.598 2.391 -4.226
H -0.141 2.197 -3.886

19
COC(=O)CC#COC(C)=O conformer 4, 1.69 kJ/mol
C -0.748 3.229 -1.976
O -0.607 1.821 -1.755
C 0.532 1.301 -2.226
O 1.376 1.936 -2.802
C 0.609 -0.191 -1.972
C 0.498 -0.531 -0.556
C 0.420 -0.817 0.606
O 0.360 -1.071 1.898
C -0.181 -2.305 2.256
C -0.171 -2.431 3.743
O -0.571 -3.090 1.452
H 0.059 3.768 -1.487
H -0.729 3.446 -3.040
H -1.706 3.496 -1.546
H -0.203 -0.666 -2.524
H 1.553 -0.538 -2.383
H 0.849 -2.340 4.110
H -0.754 -1.624 4.181
H -0.588 -3.392 4.022